Computed vibrations of C/N=C\C[SiH3], C3H9NSi (gas phase, harmonic)

Frequencies (harmonic, cm-1): 82, 98, 131, 169, 315, 472, 515, 575, 639, 726, 865, 917, 943, 958, 966, 969, 1034, 1115, 1144, 1175, 1201, 1411, 1430, 1454, 1496, 1520, 1699, 2255, 2260, 2262, 3012, 3052, 3077, 3098, 3116, 3135
Zero-point energy: 3.055 eV
Entropy at 298.15 K (vibrations below 60 cm^-1 counted as 60): 350.2 J/(mol K)
Rotational constants (GHz): 7.834, 2.111, 1.922